Calculated positions (Å) and forces (eV/Å, ±0.009), a distorted molecule. Atoms in the order of the SMILES, hydrogens last

C/C=C\P(=O)(O)O

Energy above the relaxed shape: 0.26 eV

{"atoms": ["C", "C", "C", "P", "O", "O", "O", "H", "H", "H", "H", "H", "H", "H"],
 "positions": [[-0.07, 1.82, -1.05], [-0.83, 1.27, 0.1], [-0.69, 0.12, 0.7], [0.48, -1.21, 0.29], [1.38, -0.99, -0.85], [-0.34, -2.51, 0.15], [1.19, -1.37, 1.68], [0.42, 2.75, -0.72], [-0.75, 2.09, -1.86], [0.71, 1.14, -1.41], [-1.66, 1.9, 0.46], [-1.37, -0.2, 1.5], [-0.38, -2.8, -0.77], [1.88, -1.96, 1.67]],
 "forces": [[0.53, 0.01, -0.3], [-1.06, 1.69, -0.51], [0.31, -2.84, 0.95], [1.0, 2.5, -0.5], [-0.39, -0.15, 0.3], [-0.97, -1.41, -0.53], [-3.1, 2.5, 0.41], [-0.02, 0.09, -0.09], [0.11, -0.05, 0.15], [-0.31, 0.15, 0.1], [0.51, -0.27, -0.15], [0.24, 0.37, -0.24], [-0.02, 0.08, 0.43], [3.18, -2.68, -0.01]]}